Calculated positions (Å) and forces (kcal/mol/Å, ±0.2), distorted molecules. Atoms in the order of the SMILES, hydrogens last

Cc1ccc([C@H]2CC[C@H](Br)CC2)cc1:

Energy above the relaxed shape: 144.8 kcal/mol

{"atoms": ["C", "C", "C", "C", "C", "C", "C", "C", "C", "Br", "C", "C", "C", "C", "H", "H", "H", "H", "H", "H", "H", "H", "H", "H", "H", "H", "H", "H", "H", "H", "H"],
 "positions": [[-0.587, -2.697, -3.974], [-0.564, -2.065, -2.714], [0.655, -1.424, -2.352], [0.786, -0.499, -1.242], [-0.442, -0.275, -0.478], [-0.235, 0.492, 0.809], [0.783, -0.216, 1.825], [0.577, 0.802, 3.112], [0.833, 2.141, 2.769], [1.053, 3.124, 4.279], [-0.128, 2.747, 1.863], [0.025, 1.853, 0.588], [-1.527, -1.06, -0.853], [-1.675, -1.722, -2.033], [-1.168, -3.566, -4.003], [0.35, -3.366, -4.262], [-0.771, -2.141, -4.933], [1.571, -1.545, -3.029], [1.622, -0.089, -1.017], [-1.425, 0.423, 1.234], [1.714, -0.196, 1.422], [0.492, -1.202, 2.192], [1.291, 0.318, 3.728], [-0.323, 0.552, 3.488], [2.042, 2.282, 2.46], [-0.923, 2.75, 2.239], [0.307, 3.686, 1.443], [1.027, 1.876, 0.008], [-0.646, 2.376, -0.21], [-2.406, -0.824, -0.14], [-2.72, -2.201, -2.27]],
 "forces": [[56.5, -77.0, -105.6], [64.5, 64.4, 5.4], [40.1, 34.3, 17.5], [-187.7, -102.1, -66.9], [91.8, -39.3, -24.3], [-118.6, -125.6, 22.3], [-123.8, 68.3, 34.5], [79.0, -119.3, -60.6], [123.5, 39.3, -27.7], [-4.3, 55.3, 85.9], [319.8, 1.4, -196.1], [3.0, 103.2, -65.6], [-53.4, 78.9, 76.4], [-75.2, -54.2, 11.9], [-49.3, -20.9, 2.0], [-18.6, 46.4, 20.4], [-0.8, 0.0, 29.3], [-33.8, -2.9, 25.0], [125.4, 62.4, 30.5], [69.7, 2.5, -4.9], [66.9, 2.7, -21.2], [-1.9, 2.3, -13.1], [19.3, 10.6, 31.5], [-76.9, -6.1, 27.9], [-78.6, -20.4, -9.7], [-280.3, 9.9, 113.7], [-23.1, -2.2, 26.7], [-20.5, 17.2, 34.8], [14.5, -32.4, 26.7], [22.7, -20.2, -33.1], [50.2, 23.5, 6.6]]}

ClC(Cl)Cc1ccco1:

Energy above the relaxed shape: 40.5 kcal/mol

{"atoms": ["Cl", "C", "Cl", "C", "C", "C", "C", "C", "O", "H", "H", "H", "H", "H", "H"],
 "positions": [[2.43, -0.91, 1.096], [1.684, 0.822, 1.153], [2.34, 1.603, 2.591], [0.193, 0.699, 1.267], [-0.423, 0.096, 0.027], [-1.093, -1.094, -0.141], [-1.412, -1.046, -1.647], [-0.848, -0.007, -2.067], [-0.308, 0.834, -1.044], [2.011, 1.196, 0.294], [-0.211, 0.142, 2.015], [-0.139, 1.719, 1.293], [-1.502, -2.005, 0.583], [-1.975, -1.92, -2.138], [-0.794, 0.387, -3.067]],
 "forces": [[-10.6, 23.9, -0.8], [-13.9, -92.0, 96.6], [1.0, 6.3, -8.2], [2.4, 23.0, -81.0], [-7.3, -38.2, 78.5], [-33.7, -28.3, -15.2], [-57.4, -156.5, 98.2], [45.6, 135.4, -63.4], [-4.3, -27.0, -73.8], [30.2, 47.4, -75.5], [-7.5, -29.4, 63.8], [-11.3, 14.2, 9.1], [36.3, 69.2, -42.6], [27.3, 44.9, 11.1], [3.0, 7.1, 3.2]]}

C[S@@](=O)[C@@H](C=O)/C=C\C(F)(F)F:

Energy above the relaxed shape: 5.8 kcal/mol

{"atoms": ["C", "S", "O", "C", "C", "O", "C", "C", "C", "F", "F", "F", "H", "H", "H", "H", "H", "H", "H"],
 "positions": [[-0.352, -0.061, 2.301], [-1.312, 0.49, 0.888], [-1.926, 1.81, 1.22], [0.126, 0.909, -0.229], [0.922, 1.981, 0.41], [1.995, 1.755, 0.985], [0.931, -0.354, -0.468], [0.632, -1.366, -1.326], [-0.554, -1.529, -2.155], [-1.328, -0.45, -2.223], [-0.186, -1.769, -3.454], [-1.327, -2.55, -1.795], [0.107, -0.961, 2.019], [0.275, 0.694, 2.682], [-1.15, -0.299, 3.035], [-0.377, 1.307, -1.089], [0.463, 2.981, 0.404], [1.833, -0.41, 0.096], [1.268, -2.214, -1.36]],
 "forces": [[-58.1, 0.8, 8.8], [-1.6, 24.5, -2.1], [4.9, -16.8, 0.2], [7.2, -30.2, 0.8], [40.9, -0.1, 31.2], [-38.3, 12.6, -20.9], [-29.1, -3.6, -33.7], [12.3, 27.4, 42.9], [-14.7, 5.4, -47.0], [-5.9, 7.0, 6.6], [0.4, -2.6, 17.1], [2.6, -3.5, 6.1], [21.7, -25.5, -5.7], [21.0, 18.2, 7.5], [12.6, 3.7, -6.5], [-5.5, 0.0, -11.5], [4.5, -1.7, 0.6], [11.5, -2.5, 7.0], [13.7, -13.1, -1.5]]}

C=CC[C@@H]1COC(=O)[C@@H]1O:

Energy above the relaxed shape: 25.5 kcal/mol

{"atoms": ["C", "C", "C", "C", "C", "O", "C", "O", "C", "O", "H", "H", "H", "H", "H", "H", "H", "H", "H", "H"],
 "positions": [[1.136, -0.443, 2.763], [1.215, 0.483, 1.679], [1.023, 0.081, 0.237], [-0.267, 0.713, -0.242], [-1.438, 0.074, 0.3], [-1.735, -1.096, -0.529], [-1.144, -0.969, -1.715], [-1.029, -1.833, -2.509], [-0.495, 0.365, -1.732], [0.733, 0.468, -2.585], [1.499, -0.18, 3.706], [1.197, -1.455, 2.583], [1.345, 1.538, 2.007], [1.837, 0.465, -0.371], [0.984, -0.96, 0.113], [-0.341, 1.808, -0.062], [-2.345, 0.676, 0.253], [-1.377, -0.319, 1.369], [-1.179, 1.106, -2.088], [0.626, -0.255, -3.15]],
 "forces": [[25.6, 84.3, -89.1], [-2.9, -55.1, 80.4], [5.4, 57.5, 26.5], [30.3, 18.4, -41.7], [-67.7, -45.3, 54.1], [-8.1, -6.8, 13.3], [20.9, 13.8, 31.9], [-4.2, -26.3, -32.8], [57.7, 45.6, -22.2], [-45.4, 26.3, 66.2], [-2.4, 19.2, 33.6], [-10.6, -49.9, -14.9], [-2.0, -16.0, -18.3], [2.2, 0.0, -0.9], [-0.9, -34.8, 0.4], [11.3, -15.8, -4.0], [2.3, 6.3, 0.1], [4.7, 12.6, -32.6], [-16.0, 8.4, -13.0], [-0.2, -42.4, -37.1]]}

CC[C@@H]1N[C@@H]1OC:

Energy above the relaxed shape: 7.7 kcal/mol

{"atoms": ["C", "C", "C", "N", "C", "O", "C", "H", "H", "H", "H", "H", "H", "H", "H", "H", "H", "H"],
 "positions": [[-2.528, 0.085, 0.876], [-1.467, 0.404, -0.168], [-0.469, -0.649, -0.304], [0.521, -0.877, 0.717], [0.908, -0.538, -0.65], [1.368, 0.744, -0.856], [2.677, 0.913, -0.342], [-3.211, 0.923, 1.012], [-2.058, -0.129, 1.834], [-3.119, -0.784, 0.586], [-0.897, 1.284, 0.124], [-1.933, 0.623, -1.131], [-0.953, -1.664, -0.704], [0.721, -1.851, 0.908], [1.444, -1.296, -1.218], [3.38, 0.236, -0.837], [2.693, 0.727, 0.732], [2.967, 1.94, -0.543]],
 "forces": [[0.8, -1.4, -0.7], [-5.2, 31.3, 8.7], [-61.5, -114.2, -37.9], [21.6, 10.1, 19.4], [27.1, 15.9, -6.6], [9.1, 2.0, 2.4], [0.2, 1.8, -0.4], [0.7, -0.3, -0.6], [0.1, -0.2, 0.7], [0.5, -0.2, -0.1], [-5.7, 8.2, 1.3], [2.6, -2.2, 0.0], [20.3, 48.0, 16.6], [-6.5, 1.4, -1.3], [-4.7, 0.0, -1.3], [0.3, -0.2, -0.2], [-0.1, 0.0, -0.4], [0.4, -0.2, 0.1]]}

C=C(C)CCCO:

Energy above the relaxed shape: 122.4 kcal/mol

{"atoms": ["C", "C", "C", "C", "C", "C", "O", "H", "H", "H", "H", "H", "H", "H", "H", "H", "H", "H", "H"],
 "positions": [[0.234, -1.828, 0.937], [0.489, -0.546, 0.708], [0.435, 0.298, 1.978], [1.109, 0.039, -0.495], [0.178, 0.879, -1.091], [-1.164, 0.533, -1.559], [-2.137, 0.235, -0.295], [0.172, -2.394, 0.122], [-0.139, -2.287, 1.885], [-0.179, 1.154, 1.735], [0.18, -0.186, 2.669], [1.625, 0.747, 2.051], [1.193, -0.824, -1.377], [2.132, 0.341, -0.326], [-0.037, 2.027, -0.588], [0.5, 1.419, -2.075], [-1.799, 1.355, -2.256], [-1.188, -0.365, -2.251], [-1.747, -0.345, 0.132]],
 "forces": [[-22.5, 18.9, 49.3], [26.1, -11.2, 84.1], [167.1, 195.1, -271.3], [19.4, -129.1, -37.2], [-49.5, 239.5, -83.0], [-110.9, -29.2, -0.3], [-97.7, 217.7, -213.2], [3.7, -66.9, -70.5], [9.7, 20.1, -19.3], [-4.7, 8.6, 12.5], [-81.9, -154.7, 235.7], [-76.2, -25.4, 8.9], [3.4, 32.6, 54.0], [-1.1, 15.6, 1.4], [17.3, -71.7, -5.9], [12.6, -28.6, 27.1], [47.8, -41.6, 57.4], [1.9, 12.7, 25.6], [135.4, -202.2, 144.6]]}